Conformers (computed, gas phase, atoms numbered as in the SMILES, hydrogens last, from a machine-learned potential, ±0.4 kJ/mol)

**C[S@@](=O)C[C@@H](CO)c1ccc(C(F)(F)F)cc1**

conformer	shape	relative energy (kJ/mol)
1	C1-S2-C4-C5 176°; S2-C4-C5-C6 54°; C4-C5-C6-O7 44°; C5-C6-O7-H26 -84°; C4-C5-C8-C9 103°; hydrogen bond O7-H···O3 1.90 Å	0.00
2	C1-S2-C4-C5 175°; S2-C4-C5-C6 64°; C4-C5-C6-O7 -76°; C5-C6-O7-H26 77°; C4-C5-C8-C9 118°; hydrogen bond O7-H···O3 1.85 Å	5.12
3	C1-S2-C4-C5 -52°; S2-C4-C5-C6 -55°; C4-C5-C6-O7 71°; C5-C6-O7-H26 -75°; C4-C5-C8-C9 58°; hydrogen bond O7-H···O3 1.75 Å	7.90
4	C1-S2-C4-C5 -126°; S2-C4-C5-C6 90°; C4-C5-C6-O7 -46°; C5-C6-O7-H26 -43°; C4-C5-C8-C9 -54°; hydrogen bond O7-H···O3 1.85 Å	8.22

**C[S@@](=O)C[C@H](CO)c1ccc(C(F)(F)F)cc1**

conformer	shape	relative energy (kJ/mol)
1	C1-S2-C4-C5 -49°; S2-C4-C5-C6 -60°; C4-C5-C6-O7 75°; C5-C6-O7-H26 -76°; C4-C5-C8-C9 63°; hydrogen bond O7-H···O3 1.77 Å	0.00
2	C1-S2-C4-C5 178°; S2-C4-C5-C6 52°; C4-C5-C6-O7 48°; C5-C6-O7-H26 -84°; C4-C5-C8-C9 73°; hydrogen bond O7-H···O3 1.93 Å	2.19
3	C1-S2-C4-C5 175°; S2-C4-C5-C6 51°; C4-C5-C6-O7 49°; C5-C6-O7-H26 -84°; C4-C5-C8-C9 -103°; hydrogen bond O7-H···O3 1.93 Å	2.20
4	C1-S2-C4-C5 171°; S2-C4-C5-C6 67°; C4-C5-C6-O7 -68°; C5-C6-O7-H26 70°; C4-C5-C8-C9 103°; hydrogen bond O7-H···O3 1.82 Å	6.37
5	C1-S2-C4-C5 -169°; S2-C4-C5-C6 -71°; C4-C5-C6-O7 -61°; C5-C6-O7-H26 -72°; C4-C5-C8-C9 -140°	11.76

**CCOc1oc(CO)nc1N(C)c1ncnc(/C=N\O)n1**

conformer	shape	relative energy (kJ/mol)
1	C1-C2-O3-C4 176°; C2-O3-C4-O5 40°; O5-C6-C7-O8 76°; C6-C7-O8-H29 61°; N9-C10-N11-C12 -128°; hydrogen bond O8-H···O20 2.09 Å; hydrogen bond O20-H···N21 1.71 Å	0.00
2	C1-C2-O3-C4 172°; C2-O3-C4-O5 -159°; O5-C6-C7-O8 178°; C6-C7-O8-H29 7°; N9-C10-N11-C12 55°; hydrogen bond O8-H···N9 2.17 Å; hydrogen bond O20-H···N16 1.76 Å	6.43
3	C1-C2-O3-C4 66°; C2-O3-C4-O5 40°; O5-C6-C7-O8 178°; C6-C7-O8-H29 7°; N9-C10-N11-C12 60°; hydrogen bond O8-H···N9 2.16 Å; hydrogen bond O20-H···N16 1.75 Å	7.02
4	C1-C2-O3-C4 170°; C2-O3-C4-O5 140°; O5-C6-C7-O8 -60°; C6-C7-O8-H29 65°; N9-C10-N11-C12 -46°; hydrogen bond O20-H···N16 1.75 Å	10.37
5	C1-C2-O3-C4 67°; C2-O3-C4-O5 39°; O5-C6-C7-O8 63°; C6-C7-O8-H29 -66°; N9-C10-N11-C12 57°; hydrogen bond O20-H···N16 1.75 Å	11.31

**C(=N/c1cccnc1)/c1cccc2nnccc12**

conformer	shape	relative energy (kJ/mol)
1	C1-N2-C3-C4 -51°; N2-C1-C9-C10 127°	0.00
2	C1-N2-C3-C4 -128°; N2-C1-C9-C10 47°	0.46
3	C1-N2-C3-C4 57°; N2-C1-C9-C10 49°	0.98

**C(=N\c1cccnc1)/c1cccc2nnccc12**

conformer	shape	relative energy (kJ/mol)
1	C1-N2-C3-C4 138°; N2-C1-C9-C10 177°	0.00
2	C1-N2-C3-C4 139°; N2-C1-C9-C10 -7°	5.90

**COC[P@@](C)c1nc(SC)n(CN)n1**

conformer	shape	relative energy (kJ/mol)
1	C1-O2-C3-P4 -78°; O2-C3-P4-C5 -32°; C3-P4-C6-N7 59°; N7-C8-S9-C10 0°; C8-N11-C12-N13 91°	0.00
2	C1-O2-C3-P4 -175°; O2-C3-P4-C5 -42°; C3-P4-C6-N7 -141°; N7-C8-S9-C10 -3°; C8-N11-C12-N13 89°	0.30
3	C1-O2-C3-P4 79°; O2-C3-P4-C5 81°; C3-P4-C6-N7 69°; N7-C8-S9-C10 0°; C8-N11-C12-N13 92°	1.42
4	C1-O2-C3-P4 -75°; O2-C3-P4-C5 -177°; C3-P4-C6-N7 -47°; N7-C8-S9-C10 2°; C8-N11-C12-N13 89°	3.34
5	C1-O2-C3-P4 71°; O2-C3-P4-C5 141°; C3-P4-C6-N7 58°; N7-C8-S9-C10 0°; C8-N11-C12-N13 90°	6.14